## Calculated isomers of C16H25N3OS (isolated molecules, 298.15 K, from a machine-learned potential, ±0.3 kcal/mol)

| isomer | enthalpy above the lowest of these (kcal/mol) |
| --- | --- |
| Oc1cnn(CC[C@H]2C[C@H]3CCCC[C@]34CSCC[C@H]24)n1 | 0.0 |
| Oc1cnn(CC[C@H]2C[C@@H]3CCCC[C@]34CSCC[C@H]24)n1 | 4.3 |
| Oc1cnn(CC[C@H]2C[C@H]3CCCC[C@@]34CSCC[C@@H]24)n1 | 6.8 |
| Oc1cnn(CC[C@H]2C[C@H]3CCCC[C@@]34CSCC[C@H]24)n1 | 16.6 |